Enthalpies of isomers of C12H12F3NO2, computed (gas phase, 298.15 K, from a machine-learned potential, ±3 kJ/mol)

isomer: ΔH relative to the lowest isomer listed (kJ/mol)
CC(=O)NCC(=O)Cc1ccc(C(F)(F)F)cc1: 0.0
C/N=C(/CCC(=O)O)c1ccc(C(F)(F)F)cc1: 28.4
NCCC(=O)/C=C(\O)c1ccc(C(F)(F)F)cc1: 48.1
NC/C(O)=C/C(=O)Cc1ccc(C(F)(F)F)cc1: 56.1
CN(CC=O)C(=O)Cc1ccc(C(F)(F)F)cc1: 60.9
COCCC(=O)/N=C/c1ccc(C(F)(F)F)cc1: 125.7
CO/C(CC=O)=N/Cc1ccc(C(F)(F)F)cc1: 137.1
COC/C=N/C(=O)Cc1ccc(C(F)(F)F)cc1: 142.0